Computed bond dissociation enthalpies (gas phase, 298.15 K, machine-learned potential, ±0.02 eV)

N#Cc1ccc2nc(O)[nH]c2c1

bond	radicals formed	bond dissociation enthalpy (eV)
C-C	[C]#N + Oc1nc2cc[c]cc2[nH]1	5.861
C-O	N#Cc1ccc2n[c][nH]c2c1 + [OH] (hydroxyl radical)	5.279
C-H	N#Cc1[c]cc2nc(O)[nH]c2c1 + [H] (hydrogen atom)	4.979
C-H	N#Cc1c[c]c2nc(O)[nH]c2c1 + [H] (hydrogen atom)	4.997
O-H	N#Cc1ccc2nc([O])[nH]c2c1 + [H] (hydrogen atom)	3.640
N-H	N#Cc1ccc2c(c1)[N]C(O)=N2 + [H] (hydrogen atom)	4.200
C-H	N#Cc1[c]c2[nH]c(O)nc2cc1 + [H] (hydrogen atom)	5.004

N#Cc1ccc2nc(S)[nH]c2c1

bond	radicals formed	bond dissociation enthalpy (eV)
C-C	[C]#N + Sc1nc2cc[c]cc2[nH]1	5.845
C-S	N#Cc1ccc2n[c][nH]c2c1 + [SH] (sulfanyl radical)	4.007
C-H	N#Cc1[c]cc2nc(S)[nH]c2c1 + [H] (hydrogen atom)	4.981
C-H	N#Cc1c[c]c2nc(S)[nH]c2c1 + [H] (hydrogen atom)	5.001
S-H	N#Cc1ccc2nc([S])[nH]c2c1 + [H] (hydrogen atom)	3.502
N-H	N#Cc1ccc2c(c1)[N]C(S)=N2 + [H] (hydrogen atom)	4.153
C-H	N#Cc1[c]c2[nH]c(S)nc2cc1 + [H] (hydrogen atom)	5.003

N#Cc1ccc2nc[nH]c2c1

bond	radicals formed	bond dissociation enthalpy (eV)
C-C	[C]#N + [c]1ccc2nc[nH]c2c1	5.838
C-H	N#Cc1[c]cc2nc[nH]c2c1 + [H] (hydrogen atom)	4.981
C-H	N#Cc1c[c]c2nc[nH]c2c1 + [H] (hydrogen atom)	4.997
C-H	N#Cc1ccc2n[c][nH]c2c1 + [H] (hydrogen atom)	5.044
N-H	N#Cc1ccc2c(c1)[N]C=N2 + [H] (hydrogen atom)	4.458
C-H	N#Cc1[c]c2[nH]cnc2cc1 + [H] (hydrogen atom)	4.993

N#Cc1nc2ccc(-c3ccccc3)cc2[nH]1

bond	radicals formed	bond dissociation enthalpy (eV)
C-C	[C]#N + [c]1nc2ccc(-c3ccccc3)cc2[nH]1	5.762
C-C	N#Cc1nc2cc[c]cc2[nH]1 + [c]1ccccc1 (phenyl radical)	5.140
C-H	N#Cc1nc2[c]cc(-c3ccccc3)cc2[nH]1 + [H] (hydrogen atom)	4.988
C-H	N#Cc1nc2c[c]c(-c3ccccc3)cc2[nH]1 + [H] (hydrogen atom)	4.907
C-H	N#Cc1nc2ccc(-c3[c]cccc3)cc2[nH]1 + [H] (hydrogen atom)	4.873
C-H	N#Cc1nc2ccc(-c3c[c]ccc3)cc2[nH]1 + [H] (hydrogen atom)	4.889
C-H	N#Cc1nc2ccc(-c3cc[c]cc3)cc2[nH]1 + [H] (hydrogen atom)	4.904
C-H	N#Cc1nc2ccc(-c3ccccc3)[c]c2[nH]1 + [H] (hydrogen atom)	4.946
N-H	N#CC1=Nc2ccc(-c3ccccc3)cc2[N]1 + [H] (hydrogen atom)	4.348

N#Cc1nc2ccc(Br)cc2[nH]1

bond	radicals formed	bond dissociation enthalpy (eV)
C-C	[C]#N + Brc1ccc2n[c][nH]c2c1	5.742
C-Br	N#Cc1nc2cc[c]cc2[nH]1 + [Br] (bromine atom)	3.547
C-H	N#Cc1nc2[c]cc(Br)cc2[nH]1 + [H] (hydrogen atom)	5.000
C-H	N#Cc1nc2c[c]c(Br)cc2[nH]1 + [H] (hydrogen atom)	4.971
C-H	N#Cc1nc2ccc(Br)[c]c2[nH]1 + [H] (hydrogen atom)	4.998
N-H	N#CC1=Nc2ccc(Br)cc2[N]1 + [H] (hydrogen atom)	4.403

N#Cc1nc2ccc(C(=O)O)cc2[nH]1

bond	radicals formed	bond dissociation enthalpy (eV)
C-C	[C]#N + O=C(O)c1ccc2n[c][nH]c2c1	5.725
C-C	N#Cc1nc2cc[c]cc2[nH]1 + O=[C]O	4.652
C-O	N#Cc1nc2ccc([C]=O)cc2[nH]1 + [OH] (hydroxyl radical)	4.761
C-H	N#Cc1nc2[c]cc(C(=O)O)cc2[nH]1 + [H] (hydrogen atom)	5.007
C-H	N#Cc1nc2c[c]c(C(=O)O)cc2[nH]1 + [H] (hydrogen atom)	4.965
O-H	N#Cc1nc2ccc(C([O])=O)cc2[nH]1 + [H] (hydrogen atom)	4.769
C-H	N#Cc1nc2ccc(C(=O)O)[c]c2[nH]1 + [H] (hydrogen atom)	4.998
N-H	N#CC1=Nc2ccc(C(=O)O)cc2[N]1 + [H] (hydrogen atom)	4.399

N#Cc1nc2ccc(C(F)(F)F)cc2[nH]1

bond	radicals formed	bond dissociation enthalpy (eV)
C-C	[C]#N + FC(F)(F)c1ccc2n[c][nH]c2c1	5.725
C-C	N#Cc1nc2cc[c]cc2[nH]1 + F[C](F)F	4.789
C-F	N#Cc1nc2ccc([C](F)F)cc2[nH]1 + [F] (fluorine atom)	5.135
C-H	N#Cc1nc2[c]cc(C(F)(F)F)cc2[nH]1 + [H] (hydrogen atom)	5.019
C-H	N#Cc1nc2c[c]c(C(F)(F)F)cc2[nH]1 + [H] (hydrogen atom)	4.979
C-H	N#Cc1nc2ccc(C(F)(F)F)[c]c2[nH]1 + [H] (hydrogen atom)	5.013
N-H	N#CC1=Nc2ccc(C(F)(F)F)cc2[N]1 + [H] (hydrogen atom)	4.429

N#Cc1nc2ccc(C(N)=O)cc2[nH]1

bond	radicals formed	bond dissociation enthalpy (eV)
C-C	[C]#N + NC(=O)c1ccc2n[c][nH]c2c1	5.733
C-C	N#Cc1nc2cc[c]cc2[nH]1 + N[C]=O	4.390
C-N	N#Cc1nc2ccc([C]=O)cc2[nH]1 + [NH2] (amino radical)	4.272
C-H	N#Cc1nc2[c]cc(C(N)=O)cc2[nH]1 + [H] (hydrogen atom)	5.000
C-H	N#Cc1nc2c[c]c(C(N)=O)cc2[nH]1 + [H] (hydrogen atom)	4.829
N-H	N#Cc1nc2ccc(C([NH])=O)cc2[nH]1 + [H] (hydrogen atom)	4.799
C-H	N#Cc1nc2ccc(C(N)=O)[c]c2[nH]1 + [H] (hydrogen atom)	4.909
N-H	N#CC1=Nc2ccc(C(N)=O)cc2[N]1 + [H] (hydrogen atom)	4.385